Computed bond dissociation enthalpies (gas phase, 298.15 K, from a machine-learned potential, ±2 kJ/mol):

**O=[N+]([O-])C1SCC1O**

bond,radicals formed,bond dissociation enthalpy (kJ/mol)
C-N,O=[N+][O-] + OC1[CH]SC1,229
C-H,O=[N+]([O-])[C]1SCC1O + hydrogen atom ([H]),372
C-H,O=[N+]([O-])C1SC[C]1O + hydrogen atom ([H]),400
C-H,O=[N+]([O-])C1S[CH]C1O + hydrogen atom ([H]),404
C-O,O=[N+]([O-])C1[CH]CS1 + hydroxyl radical ([OH]),414
O-H,[O]C1CSC1[N+](=O)[O-] + hydrogen atom ([H]),452

**O=[N+]([O-])Cn1cccn1**

bond,radicals formed,bond dissociation enthalpy (kJ/mol)
C-N,O=[N+][O-] + [CH2]n1cccn1,218
C-H,O=[N+]([O-])[CH]n1cccn1 + hydrogen atom ([H]),383
C-N,[CH2][N+](=O)[O-] + C1=C[N]N=C1,390
C-H,O=[N+]([O-])Cn1cc[c]n1 + hydrogen atom ([H]),493
C-H,O=[N+]([O-])Cn1[c]ccn1 + hydrogen atom ([H]),503
C-H,O=[N+]([O-])Cn1c[c]cn1 + hydrogen atom ([H]),506

**O=[N+]([O-])c1cc(O)cs1**

bond,radicals formed,bond dissociation enthalpy (kJ/mol)
C-N,O=[N+][O-] + Oc1c[c]sc1,311
O-H,[O]c1csc([N+](=O)[O-])c1 + hydrogen atom ([H]),357
C-O,O=[N+]([O-])c1c[c]cs1 + hydroxyl radical ([OH]),466
C-H,O=[N+]([O-])c1cc(O)[c]s1 + hydrogen atom ([H]),496
C-H,O=[N+]([O-])c1[c]c(O)cs1 + hydrogen atom ([H]),497

**O=[N+]([O-])c1ccnnc1**

bond,radicals formed,bond dissociation enthalpy (kJ/mol)
C-N,O=[N+][O-] + [c]1ccnnc1,282
C-H,O=[N+]([O-])c1c[c]nnc1 + hydrogen atom ([H]),460
C-H,O=[N+]([O-])c1[c]nncc1 + hydrogen atom ([H]),465
C-H,O=[N+]([O-])c1[c]cnnc1 + hydrogen atom ([H]),480

**O=[N+]([O-])c1ccns1**

bond,radicals formed,bond dissociation enthalpy (kJ/mol)
C-N,O=[N+][O-] + [c]1ccns1,295
C-H,O=[N+]([O-])c1c[c]ns1 + hydrogen atom ([H]),467
C-H,O=[N+]([O-])c1[c]cns1 + hydrogen atom ([H]),498

**O=[N+]([O-])c1cn[nH]n1**

bond,radicals formed,bond dissociation enthalpy (kJ/mol)
C-N,O=[N+][O-] + [c]1cn[nH]n1,306
N-H,O=[N+]([O-])C1=N[N]N=C1 + hydrogen atom ([H]),485
C-H,O=[N+]([O-])c1[c]n[nH]n1 + hydrogen atom ([H]),513

**O=[N+]([O-])c1cnn[nH]1**

bond,radicals formed,bond dissociation enthalpy (kJ/mol)
C-N,O=[N+][O-] + [c]1cnn[nH]1,311
N-H,O=[N+]([O-])C1=CN=N[N]1 + hydrogen atom ([H]),468
C-H,O=[N+]([O-])c1[c]nn[nH]1 + hydrogen atom ([H]),509

**O=[N+]([O-])c1cnnnc1**

bond,radicals formed,bond dissociation enthalpy (kJ/mol)
C-N,O=[N+][O-] + [c]1cnnnc1,271
C-H,O=[N+]([O-])c1[c]nnnc1 + hydrogen atom ([H]),461